Reaction thermochemistry (computed, gas phase, 298.15 K, ±0.7 kcal/mol)

{"reaction": "COCOC(=O)C(N)Br + C → CC(N)Br + COCOC=O", "type": "exchange of groups with methane", "delta_h_kcal_per_mol": 5.6}
{"reaction": "COCOC(=O)C(N)Br + ClCl → COC(Cl)OC(=O)C(N)Br + Cl", "type": "chlorination of a saturated carbon", "delta_h_kcal_per_mol": -29.6}
{"reaction": "COCOC(=O)C(N)C(=O)OC + O → COC(=O)C(N)C(=O)O + COCO", "type": "hydrolysis of the C(=O)-O bond", "delta_h_kcal_per_mol": 0.2}
{"reaction": "COCOC(=O)C(N)C(=O)OC + ClCl → COC(=O)C(N)C(=O)OCOCCl + Cl", "type": "chlorination of a saturated carbon", "delta_h_kcal_per_mol": -30.7}
{"reaction": "COCOC(=O)C(N)C(C)(C)C + C → CC(N)C(C)(C)C + COCOC=O", "type": "exchange of groups with methane", "delta_h_kcal_per_mol": 10.1}
{"reaction": "COCOC(=O)C(N)C(C)(C)C + O → CC(C)(C)C(N)C(=O)O + COCO", "type": "hydrolysis of the C(=O)-O bond", "delta_h_kcal_per_mol": 1.3}